**Electron affinities of radicals, calculated (isolated molecules, 298.15 K, machine-learned potential, ±0.02 eV)**

radical: anion, electron affinity (eV)
- [CH2]S(=O)c1ccc(C=C)o1: C=Cc1ccc(S([CH2-])=O)o1, 2.111
- [CH2]C(=O)ON1CCC(S(C)(=O)=O)CC1: [CH2-]C(=O)ON1CCC(S(C)(=O)=O)CC1, 2.108
- CC(=O)ON1CC[C](S(C)(=O)=O)CC1: CC(=O)ON1CC[C-](S(C)(=O)=O)CC1, 2.197
- [CH2]S(=O)(=O)C1CCN(OC(C)=O)CC1: [CH2-]S(=O)(=O)C1CCN(OC(C)=O)CC1, 2.435
- O=C([N]CCl)C(CF)[N+](=O)[O-]: O=C([N-]CCl)C(CF)[N+](=O)[O-], 4.161
- NCc1ccccc1[O]: NCc1ccccc1[O-], 2.454
- [CH2]C(=O)Nc1ccc2cccc(C(C)C)c2c1: [CH2-]C(=O)Nc1ccc2cccc(C(C)C)c2c1, 2.038
- CC(=O)[N]c1ccc2cccc(C(C)C)c2c1: CC(=O)[N-]c1ccc2cccc(C(C)C)c2c1, 2.754
- [C]#Cc1ccncc1C(=O)O: [C-]#Cc1ccncc1C(=O)O, 4.409
- C#Cc1ccncc1C([O])=O: C#Cc1ccncc1C(=O)[O-], 3.819